## Isomers of C10H14N2OS (computed, gas phase, 298.15 K, ±0.03 eV)

{"isomer": "C[C@@H]1CSC[C@H](C(=O)c2c[nH]cn2)C1", "relative_enthalpy_ev": 0.000}
{"isomer": "O=C(Cc1cnsn1)C1CCCCC1", "relative_enthalpy_ev": 0.243}
{"isomer": "CSc1ccc(N(C)C)cc1/C=N/O", "relative_enthalpy_ev": 2.317}